## Tautomers, calculated (gas phase, 298.15 K, ±0.5 kcal/mol)

tautomer A: tautomer B | ΔH (A to B) (kcal/mol) | ΔG (A to B) (kcal/mol) | B at equilibrium (%)
- C=C(O)NCN(C=O)C[SiH3]: CC(=O)NCN(C=O)C[SiH3] | -26.3 | -27.3 | >99
- CC(O)=NCN(C=O)C[SiH3]: CC(=O)NCN(C=O)C[SiH3] | -9.7 | -11.6 | >99